# Calculated conformers (gas phase, atoms numbered as in the SMILES, hydrogens last, from a machine-learned potential, ±0.4 kJ/mol)

## CC(=O)O/C=C/CCC#N

| conformer | shape | ΔE (kJ/mol) |
| --- | --- | --- |
| 1 | C1-C2-O4-C5 -180°; C2-O4-C5-C6 -175°; C5-C6-C7-C8 -117°; C6-C7-C8-C9 -60° | 0.00 |
| 2 | C1-C2-O4-C5 -179°; C2-O4-C5-C6 -175°; C5-C6-C7-C8 -116°; C6-C7-C8-C9 -178° | 1.23 |
| 3 | C1-C2-O4-C5 177°; C2-O4-C5-C6 173°; C5-C6-C7-C8 -116°; C6-C7-C8-C9 63° | 1.64 |
| 4 | C1-C2-O4-C5 -180°; C2-O4-C5-C6 180°; C5-C6-C7-C8 0°; C6-C7-C8-C9 180° | 3.12 |
| 5 | C1-C2-O4-C5 -177°; C2-O4-C5-C6 -168°; C5-C6-C7-C8 3°; C6-C7-C8-C9 67° | 5.52 |

## CC(=O)OC/C=C/C(=O)O

| conformer | shape | ΔE (kJ/mol) |
| --- | --- | --- |
| 1 | C1-C2-O4-C5 -180°; C2-O4-C5-C6 179°; O4-C5-C6-C7 0°; C6-C7-C8-O9 0°; C7-C8-O10-H18 -180° | 0.00 |
| 2 | C1-C2-O4-C5 180°; C2-O4-C5-C6 -180°; O4-C5-C6-C7 0°; C6-C7-C8-O9 180°; C7-C8-O10-H18 180° | 1.56 |
| 3 | C1-C2-O4-C5 -177°; C2-O4-C5-C6 83°; O4-C5-C6-C7 -119°; C6-C7-C8-O9 0°; C7-C8-O10-H18 180° | 3.65 |
| 4 | C1-C2-O4-C5 180°; C2-O4-C5-C6 -177°; O4-C5-C6-C7 -127°; C6-C7-C8-O9 1°; C7-C8-O10-H18 180° | 3.71 |
| 5 | C1-C2-O4-C5 180°; C2-O4-C5-C6 -175°; O4-C5-C6-C7 -128°; C6-C7-C8-O9 -179°; C7-C8-O10-H18 -180° | 4.78 |

## CC(=O)OC/C=C/C(C)(C)C

| conformer | shape | ΔE (kJ/mol) |
| --- | --- | --- |
| 1 | C1-C2-O4-C5 178°; C2-O4-C5-C6 -79°; O4-C5-C6-C7 -115°; C6-C7-C8-C9 -2° | 0.00 |
| 2 | C1-C2-O4-C5 176°; C2-O4-C5-C6 -85°; O4-C5-C6-C7 115°; C6-C7-C8-C9 1° | 0.60 |
| 3 | C1-C2-O4-C5 180°; C2-O4-C5-C6 -179°; O4-C5-C6-C7 -122°; C6-C7-C8-C9 -122° | 1.07 |
| 4 | C1-C2-O4-C5 180°; C2-O4-C5-C6 180°; O4-C5-C6-C7 0°; C6-C7-C8-C9 -121° | 3.10 |

## CC(=O)OC/C=C\C(C)(C)C

| conformer | shape | ΔE (kJ/mol) |
| --- | --- | --- |
| 1 | C1-C2-O4-C5 -179°; C2-O4-C5-C6 -178°; O4-C5-C6-C7 -133°; C6-C7-C8-C9 -176° | 0.00 |
| 2 | C1-C2-O4-C5 180°; C2-O4-C5-C6 178°; O4-C5-C6-C7 124°; C6-C7-C8-C9 -61° | 0.22 |
| 3 | C1-C2-O4-C5 -179°; C2-O4-C5-C6 179°; O4-C5-C6-C7 -109°; C6-C7-C8-C9 -68° | 0.64 |
| 4 | C1-C2-O4-C5 -179°; C2-O4-C5-C6 179°; O4-C5-C6-C7 -170°; C6-C7-C8-C9 -4° | 1.64 |
| 5 | C1-C2-O4-C5 -180°; C2-O4-C5-C6 -178°; O4-C5-C6-C7 -133°; C6-C7-C8-C9 -1° | 2.08 |

## CC(=O)OC/C=C\C(C)C

| conformer | shape | ΔE (kJ/mol) |
| --- | --- | --- |
| 1 | C1-C2-O4-C5 175°; C2-O4-C5-C6 -84°; O4-C5-C6-C7 115°; C6-C7-C8-C9 118° | 0.00 |
| 2 | C1-C2-O4-C5 177°; C2-O4-C5-C6 -72°; O4-C5-C6-C7 -69°; C6-C7-C8-C9 -129° | 4.76 |
| 3 | C1-C2-O4-C5 180°; C2-O4-C5-C6 -179°; O4-C5-C6-C7 -125°; C6-C7-C8-C9 -121° | 4.88 |
| 4 | C1-C2-O4-C5 179°; C2-O4-C5-C6 -179°; O4-C5-C6-C7 79°; C6-C7-C8-C9 -112° | 6.64 |

## CC(=O)OC/C=C\C(F)(F)F

| conformer | shape | ΔE (kJ/mol) |
| --- | --- | --- |
| 1 | C1-C2-O4-C5 -178°; C2-O4-C5-C6 -79°; O4-C5-C6-C7 -128°; C6-C7-C8-F9 64° | 0.00 |
| 2 | C1-C2-O4-C5 -178°; C2-O4-C5-C6 -80°; O4-C5-C6-C7 -139°; C6-C7-C8-F9 -47° | 0.23 |
| 3 | C1-C2-O4-C5 178°; C2-O4-C5-C6 76°; O4-C5-C6-C7 173°; C6-C7-C8-F9 1° | 1.36 |
| 4 | C1-C2-O4-C5 -178°; C2-O4-C5-C6 -174°; O4-C5-C6-C7 -141°; C6-C7-C8-F9 -170° | 1.54 |
| 5 | C1-C2-O4-C5 177°; C2-O4-C5-C6 -69°; O4-C5-C6-C7 -52°; C6-C7-C8-F9 -33° | 2.83 |